# Electron affinities of radicals, computed (isolated molecules, 298.15 K, from a machine-learned potential, ±0.5 kcal/mol)

| radical | anion | electron affinity (kcal/mol) |
| --- | --- | --- |
| O=C[C](O)C(O)S | O=C[C-](O)C(O)S | 46.2 |
| [O]C(C=O)C(O)S | O=CC([O-])C(O)S | 74.0 |
| [O]C(S)C(O)C=O | O=CC(O)C([O-])S | 77.6 |
| O=CC(O)C(O)[S] | O=CC(O)C(O)[S-] | 69.2 |
| O=C[C](O)C(O)c1ccc(C(F)(F)F)cc1 | O=C[C-](O)C(O)c1ccc(C(F)(F)F)cc1 | 48.4 |
| [O]C(C=O)C(O)c1ccc(C(F)(F)F)cc1 | O=CC([O-])C(O)c1ccc(C(F)(F)F)cc1 | 80.3 |
| [O]C(c1ccc(C(F)(F)F)cc1)C(O)C=O | O=CC(O)C([O-])c1ccc(C(F)(F)F)cc1 | 80.5 |
| O=C[C](O)C(O)c1ccc(Cl)cc1 | O=C[C-](O)C(O)c1ccc(Cl)cc1 | 47.7 |
| [O]C(C=O)C(O)c1ccc(Cl)cc1 | O=CC([O-])C(O)c1ccc(Cl)cc1 | 77.9 |
| [O]C(c1ccc(Cl)cc1)C(O)C=O | O=CC(O)C([O-])c1ccc(Cl)cc1 | 77.9 |
| O=C[C](O)C(O)c1ccccc1 | O=C[C-](O)C(O)c1ccccc1 | 43.1 |
| [O]C(C=O)C(O)c1ccccc1 | O=CC([O-])C(O)c1ccccc1 | 75.6 |
| [O]C(c1ccccc1)C(O)C=O | O=CC(O)C([O-])c1ccccc1 | 74.0 |